Relaxed molecules, computed positions (pm). Atoms in the order of the SMILES, hydrogens last

NC(=O)c1ccnc(C2CCC2)n1:

atom x y z
N1 0.5 209.2 -322.3
C2 27.7 79.4 -345.4
O3 49.7 31.1 -454.9
C4 29.1 -5.7 -221.0
C5 57.5 -140.8 -230.8
C6 56.8 -211.9 -111.6
N7 30.3 -154.9 5.8
C8 4.0 -23.6 4.7
C9 -25.7 40.7 135.9
C10 73.9 19.7 252.8
C11 -46.9 12.0 348.5
C12 -134.4 -22.8 226.3
N13 2.4 53.8 -104.4
H14 -16.9 239.3 -228.1
H15 -2.7 272.9 -399.5
H16 78.5 -185.6 -326.6
H17 78.0 -318.0 -109.7
H18 -45.3 146.5 119.8
H19 148.8 96.9 269.2
H20 122.1 -77.4 242.7
H21 -42.6 -59.6 430.1
H22 -72.0 110.2 388.3
H23 -137.6 -130.3 209.7
H24 -234.7 18.6 220.5

C/C=C\O[N+](=O)[O-]:

atom x y z
C1 -189.3 -23.0 -29.7
C2 -57.1 -67.6 -83.3
C3 61.9 -29.8 -38.3
O4 68.0 59.8 67.9
N5 198.8 90.2 113.6
O6 196.8 166.3 205.7
O7 292.1 39.2 57.4
H8 -246.4 28.6 -106.8
H9 -248.5 -108.8 2.2
H10 -177.6 44.0 54.9
H11 -55.6 -136.7 -166.4
H12 156.9 -62.1 -77.0

C=C[C@H](C=O)C[C@@H](C=C)CC(C)=O:

atom x y z
C1 375.1 -186.5 -89.0
C2 317.0 -72.1 -53.3
C3 171.5 -40.4 -75.1
C4 165.0 64.6 -184.2
O5 130.0 179.0 -167.5
C6 103.6 5.4 53.3
C7 -48.5 20.8 41.4
C8 -114.1 -110.7 11.7
C9 -179.2 -139.1 -101.2
C10 -102.9 79.2 172.4
C11 -252.9 99.0 172.4
C12 -311.0 182.6 61.2
O13 -323.1 49.4 257.9
H14 318.6 -265.9 -136.0
H15 480.2 -204.0 -71.3
H16 375.9 6.0 -6.2
H17 122.8 -129.9 -114.8
H18 198.7 30.0 -283.6
H19 126.0 -66.7 132.4
H20 146.4 101.2 83.7
H21 -69.7 90.1 -40.2
H22 -106.9 -186.2 89.5
H23 -225.0 -235.6 -117.2
H24 -188.5 -65.7 -180.3
H25 -78.2 13.9 256.2
H26 -55.7 176.4 189.5
H27 -412.8 210.8 86.0
H28 -250.2 271.0 42.5
H29 -311.9 123.5 -30.5